Calculated enthalpies of homolysis (isolated molecules, 298.15 K, some bonds left out, machine-learned potential, ±0.5 kcal/mol):

C#CCCC(Cl)B(O)O:

| bond | radicals formed | enthalpy of homolysis (kcal/mol) |
| --- | --- | --- |
| B-O | C#CCCC(Cl)[B]O + [OH] | 149.2 |
| C-H | [C]#CCCC(Cl)B(O)O + [H] | 133.2 |
| C-C | [C]#C + [CH2]CC(Cl)B(O)O | 125.7 |
| O-H | C#CCCC(Cl)B([O])O + [H] | 116.4 |
| C-B | C#CCC[CH]Cl + O[B]O | 102.0 |
| C-H | C#CC[CH]C(Cl)B(O)O + [H] | 99.6 |
| C-H | C#CCC[C](Cl)B(O)O + [H] | 90.1 |
| C-H | C#C[CH]CC(Cl)B(O)O + [H] | 89.7 |
| C-C | C#CC[CH2] + OB(O)[CH]Cl | 83.2 |
| C-Cl | C#CCC[CH]B(O)O + [Cl] | 80.7 |
| C-C | C#C[CH2] + [CH2]C(Cl)B(O)O | 79.3 |

CC(=O)OC(C)O[N+](=O)[O-]:

| bond | radicals formed | enthalpy of homolysis (kcal/mol) |
| --- | --- | --- |
| C-H | [CH2]C(OC(C)=O)O[N+](=O)[O-] + [H] | 104.7 |
| C-H | [CH2]C(=O)OC(C)O[N+](=O)[O-] + [H] | 98.7 |
| C-O | C[C]=O + CC([O])O[N+](=O)[O-] | 97.7 |
| C-C | [CH3] + CC(O[C]=O)O[N+](=O)[O-] | 95.2 |
| C-O | C[CH]OC(C)=O + [O][N+](=O)[O-] | 84.7 |
| N-O | CC(=O)OC(C)[O] + O=[N+][O-] | 38.5 |

CCN(C)C(=O)Cc1ccccc1:

| bond | radicals formed | enthalpy of homolysis (kcal/mol) |
| --- | --- | --- |
| C-H | CCN(C)C(=O)Cc1cc[c]cc1 + [H] | 112.9 |
| C-H | CCN(C)C(=O)Cc1c[c]ccc1 + [H] | 112.5 |
| C-H | CCN(C)C(=O)Cc1[c]cccc1 + [H] | 112.4 |
| C-H | [CH2]CN(C)C(=O)Cc1ccccc1 + [H] | 102.4 |
| C-C | [CH2]C(=O)N(C)CC + [c]1ccccc1 | 100.4 |
| C-H | C[CH]N(C)C(=O)Cc1ccccc1 + [H] | 93.7 |
| C-H | [CH2]N(CC)C(=O)Cc1ccccc1 + [H] | 92.5 |
| C-N | CC[N]C + O=[C]Cc1ccccc1 | 91.7 |
| C-N | [CH2]C + C[N]C(=O)Cc1ccccc1 | 89.7 |
| C-N | CC[N]C(=O)Cc1ccccc1 + [CH3] | 89.6 |
| C-H | CCN(C)C(=O)[CH]c1ccccc1 + [H] | 87.1 |
| C-C | [CH3] + [CH2]N(C)C(=O)Cc1ccccc1 | 82.8 |
| C-C | CCN(C)[C]=O + [CH2]c1ccccc1 | 73.9 |

CSC(C)CC(C)=O:

| bond | radicals formed | enthalpy of homolysis (kcal/mol) |
| --- | --- | --- |
| C-H | [CH2]C(CC(C)=O)SC + [H] | 101.0 |
| C-H | [CH2]C(=O)CC(C)SC + [H] | 96.4 |
| C-H | [CH2]SC(C)CC(C)=O + [H] | 93.1 |
| C-H | CS[C](C)CC(C)=O + [H] | 91.5 |
| C-H | CSC(C)[CH]C(C)=O + [H] | 89.8 |
| C-C | CSC(C)C[C]=O + [CH3] | 84.4 |
| C-C | [CH2]C(C)SC + C[C]=O | 82.6 |
| C-C | CS[CH]CC(C)=O + [CH3] | 82.3 |
| C-C | C[CH]SC + [CH2]C(C)=O | 76.8 |
| C-S | [CH3] + CC(=O)CC(C)[S] | 73.7 |
| C-S | C[S] + C[CH]CC(C)=O | 71.9 |

CC(=O)CC(=O)OCc1cccs1:

| bond | radicals formed | enthalpy of homolysis (kcal/mol) |
| --- | --- | --- |
| C-H | CC(=O)CC(=O)OCc1cc[c]s1 + [H] | 117.7 |
| C-H | CC(=O)CC(=O)OCc1[c]ccs1 + [H] | 115.6 |
| C-H | CC(=O)CC(=O)OCc1c[c]cs1 + [H] | 114.8 |
| C-C | [CH2]OC(=O)CC(C)=O + [c]1cccs1 | 107.4 |
| C-O | CC(=O)C[C]=O + [O]Cc1cccs1 | 101.0 |
| C-H | [CH2]C(=O)CC(=O)OCc1cccs1 + [H] | 95.5 |
| C-H | CC(=O)[CH]C(=O)OCc1cccs1 + [H] | 92.4 |
| C-C | [CH2]C(C)=O + O=[C]OCc1cccs1 | 86.0 |
| C-H | CC(=O)CC(=O)O[CH]c1cccs1 + [H] | 85.9 |
| C-C | [CH3] + O=[C]CC(=O)OCc1cccs1 | 85.5 |
| C-C | C[C]=O + [CH2]C(=O)OCc1cccs1 | 78.3 |
| C-O | CC(=O)CC([O])=O + [CH2]c1cccs1 | 74.9 |

CNS(=O)(=O)c1cccc(C(C)C)c1:

| bond | radicals formed | enthalpy of homolysis (kcal/mol) |
| --- | --- | --- |
| C-H | CNS(=O)(=O)c1[c]ccc(C(C)C)c1 + [H] | 114.5 |
| C-H | CNS(=O)(=O)c1[c]c(C(C)C)ccc1 + [H] | 113.5 |
| C-H | CNS(=O)(=O)c1c[c]cc(C(C)C)c1 + [H] | 112.9 |
| C-H | CNS(=O)(=O)c1cc[c]c(C(C)C)c1 + [H] | 112.9 |
| C-C | CNS(=O)(=O)c1c[c]ccc1 + C[CH]C | 101.8 |
| C-H | [CH2]C(C)c1cccc(S(=O)(=O)NC)c1 + [H] | 101.8 |
| N-H | C[N]S(=O)(=O)c1cccc(C(C)C)c1 + [H] | 100.9 |
| C-H | [CH2]NS(=O)(=O)c1cccc(C(C)C)c1 + [H] | 95.8 |
| C-N | [CH3] + CC(C)c1cccc(S([NH])(=O)=O)c1 | 90.9 |
| C-H | CNS(=O)(=O)c1cccc([C](C)C)c1 + [H] | 86.8 |
| C-S | CN[S](=O)=O + CC(C)c1c[c]ccc1 | 85.5 |
| C-C | C[CH]c1cccc(S(=O)(=O)NC)c1 + [CH3] | 77.8 |
| N-S | C[NH] + CC(C)c1cccc([S](=O)=O)c1 | 74.3 |